Computed isomers (isolated molecules, 298.15 K, ±0.01 eV)

**C11H11Cl**

| isomer | enthalpy above the lowest of these (eV) |
| --- | --- |
| Cc1ccc(/C=C/C=C\Cl)cc1 | 0.000 |
| Cc1ccc(/C=C\C=C/Cl)cc1 | 0.107 |
| Cc1ccc(/C=C\C=C\Cl)cc1 | 0.125 |
| Cc1ccc(/C=C/C=C/Cl)cc1 | 0.027 |

**C13H14O4**

| isomer | enthalpy above the lowest of these (eV) |
| --- | --- |
| O=C(O)C[C@H]1COC(=O)[C@@H]1Cc1ccccc1 | 0.000 |
| O=C(O)C[C@H]1COC(=O)[C@H]1Cc1ccccc1 | 0.049 |

**C5H9NO2**

| isomer | enthalpy above the lowest of these (eV) |
| --- | --- |
| COC(=O)C/C=C\N | 0.000 |
| COC(=O)C/C=C/N | 0.109 |

**C11H16N2OS**

| isomer | enthalpy above the lowest of these (eV) |
| --- | --- |
| CN(/C=C/[S@](C)=O)Cc1ccc(N)cc1 | 0.000 |
| CN(/C=C\[S@](C)=O)Cc1ccc(N)cc1 | 0.194 |